Conformers, computed (isolated molecules, atoms numbered as in the SMILES, hydrogens last, machine-learned potential, ±0.1 kcal/mol)

O=C[C@H]1C[C@H](NCS)N[C@@H]1CCO:

| conformer | shape | relative energy (kcal/mol) |
| --- | --- | --- |
| 1 | O1-C2-C3-C4 2°; C4-C5-N6-C7 175°; C5-N6-C7-S8 -63°; N6-C7-S8-H22 79°; N9-C10-C11-C12 65° | 0.00 |
| 2 | O1-C2-C3-C4 0°; C4-C5-N6-C7 176°; C5-N6-C7-S8 -62°; N6-C7-S8-H22 80°; N9-C10-C11-C12 61° | 0.37 |
| 3 | O1-C2-C3-C4 -123°; C4-C5-N6-C7 -73°; C5-N6-C7-S8 -85°; N6-C7-S8-H22 70°; N9-C10-C11-C12 52° | 0.54 |
| 4 | O1-C2-C3-C4 -109°; C4-C5-N6-C7 167°; C5-N6-C7-S8 -70°; N6-C7-S8-H22 178°; N9-C10-C11-C12 175° | 1.48 |
| 5 | O1-C2-C3-C4 1°; C4-C5-N6-C7 64°; C5-N6-C7-S8 173°; N6-C7-S8-H22 59°; N9-C10-C11-C12 46° | 1.55 |

O=C[C@H]1C[C@@H](NCS)N[C@H]1CCO:

| conformer | shape | relative energy (kcal/mol) |
| --- | --- | --- |
| 1 | O1-C2-C3-C4 -19°; C4-C5-N6-C7 -96°; C5-N6-C7-S8 60°; N6-C7-S8-H22 70°; N9-C10-C11-C12 -67°; hydrogen bond N6-H···O1 2.24 Å; hydrogen bond O13-H···N9 2.06 Å | 0.00 |
| 2 | O1-C2-C3-C4 -26°; C4-C5-N6-C7 -170°; C5-N6-C7-S8 -74°; N6-C7-S8-H22 69°; N9-C10-C11-C12 -171° | 0.82 |
| 3 | O1-C2-C3-C4 -1°; C4-C5-N6-C7 -173°; C5-N6-C7-S8 62°; N6-C7-S8-H22 -85°; N9-C10-C11-C12 -66°; hydrogen bond O13-H···N9 1.96 Å | 0.93 |
| 4 | O1-C2-C3-C4 133°; C4-C5-N6-C7 72°; C5-N6-C7-S8 84°; N6-C7-S8-H22 -69°; N9-C10-C11-C12 -75° | 2.33 |
| 5 | O1-C2-C3-C4 164°; C4-C5-N6-C7 71°; C5-N6-C7-S8 174°; N6-C7-S8-H22 59°; N9-C10-C11-C12 -171°; hydrogen bond O13-H···O1 1.99 Å | 3.10 |

O=C[C@H]1C[C@@H](NCS)N[C@@H]1CCO:

| conformer | shape | relative energy (kcal/mol) |
| --- | --- | --- |
| 1 | O1-C2-C3-C4 42°; C4-C5-N6-C7 -68°; C5-N6-C7-S8 -59°; N6-C7-S8-H22 78°; N9-C10-C11-C12 56° | 0.00 |
| 2 | O1-C2-C3-C4 124°; C4-C5-N6-C7 -178°; C5-N6-C7-S8 60°; N6-C7-S8-H22 -79°; N9-C10-C11-C12 66° | 0.79 |
| 3 | O1-C2-C3-C4 -119°; C4-C5-N6-C7 -56°; C5-N6-C7-S8 -58°; N6-C7-S8-H22 -175°; N9-C10-C11-C12 60°; hydrogen bond O13-H···N9 1.98 Å | 0.81 |
| 4 | O1-C2-C3-C4 -91°; C4-C5-N6-C7 -170°; C5-N6-C7-S8 -68°; N6-C7-S8-H22 -68°; N9-C10-C11-C12 174°; hydrogen bond N6-H···O1 2.29 Å | 0.95 |
| 5 | O1-C2-C3-C4 -147°; C4-C5-N6-C7 -179°; C5-N6-C7-S8 -89°; N6-C7-S8-H22 43°; N9-C10-C11-C12 167°; hydrogen bond O13-H···O1 1.98 Å | 2.68 |

C=C[C@H](C#N)N/C=C\NC(C)=O:

| conformer | shape | relative energy (kcal/mol) |
| --- | --- | --- |
| 1 | C1-C2-C3-C4 -123°; C2-C3-N6-C7 178°; C3-N6-C7-C8 160°; C7-C8-N9-C10 -39°; C8-N9-C10-C11 -179°; hydrogen bond N6-H···O12 1.86 Å | 0.00 |
| 2 | C1-C2-C3-C4 4°; C2-C3-N6-C7 -176°; C3-N6-C7-C8 130°; C7-C8-N9-C10 -180°; C8-N9-C10-C11 -179° | 0.06 |
| 3 | C1-C2-C3-C4 133°; C2-C3-N6-C7 -172°; C3-N6-C7-C8 -170°; C7-C8-N9-C10 39°; C8-N9-C10-C11 177°; hydrogen bond N6-H···O12 1.84 Å | 0.16 |
| 4 | C1-C2-C3-C4 -116°; C2-C3-N6-C7 68°; C3-N6-C7-C8 -107°; C7-C8-N9-C10 178°; C8-N9-C10-C11 177° | 1.40 |
| 5 | C1-C2-C3-C4 10°; C2-C3-N6-C7 -122°; C3-N6-C7-C8 -62°; C7-C8-N9-C10 172°; C8-N9-C10-C11 174° | 1.44 |

COC(=O)[C@@H]1CC[C@H]([C@H](C)[C@H]2CCCC[C@@H](NC(C)=O)N2)CC1:

| conformer | shape | relative energy (kcal/mol) |
| --- | --- | --- |
| 1 | C1-O2-C3-O4 0°; O2-C3-C5-C6 179°; C7-C8-C9-C10 -73°; C8-C9-C11-C12 170°; C15-C16-N17-C18 -162°; C3 on C5 axial; C9 on C8 equatorial | 0.00 |
| 2 | C1-O2-C3-O4 0°; O2-C3-C5-C6 173°; C7-C8-C9-C10 177°; C8-C9-C11-C12 61°; C15-C16-N17-C18 -164°; C3 on C5 axial; C9 on C8 equatorial | 1.36 |
| 3 | C1-O2-C3-O4 0°; O2-C3-C5-C6 169°; C7-C8-C9-C10 175°; C8-C9-C11-C12 61°; C15-C16-N17-C18 -162°; C3 on C5 axial; C9 on C8 equatorial | 1.39 |
| 4 | C1-O2-C3-O4 -1°; O2-C3-C5-C6 -78°; C7-C8-C9-C10 173°; C8-C9-C11-C12 67°; C15-C16-N17-C18 -79°; C3 on C5 equatorial; C9 on C8 axial | 4.33 |
| 5 | C1-O2-C3-O4 1°; O2-C3-C5-C6 -50°; C7-C8-C9-C10 -65°; C8-C9-C11-C12 -56°; C15-C16-N17-C18 -151°; C3 on C5 axial; C9 on C8 equatorial | 4.80 |

COC(=O)[C@@H]1CC[C@@H]([C@H](C)[C@H]2CCCC[C@H](NC(C)=O)N2)CC1:

| conformer | shape | relative energy (kcal/mol) |
| --- | --- | --- |
| 1 | C1-O2-C3-O4 1°; O2-C3-C5-C6 -160°; C7-C8-C9-C10 65°; C8-C9-C11-C12 -50°; C15-C16-N17-C18 99°; C3 on C5 equatorial; C9 on C8 equatorial | 0.00 |
| 2 | C1-O2-C3-O4 -1°; O2-C3-C5-C6 -87°; C7-C8-C9-C10 -61°; C8-C9-C11-C12 -80°; C15-C16-N17-C18 72°; C3 on C5 equatorial; C9 on C8 equatorial | 2.45 |
| 3 | C1-O2-C3-O4 2°; O2-C3-C5-C6 -151°; C7-C8-C9-C10 -154°; C8-C9-C11-C12 -56°; C15-C16-N17-C18 132°; C3 on C5 equatorial; C9 on C8 equatorial | 4.28 |
| 4 | C1-O2-C3-O4 -1°; O2-C3-C5-C6 -84°; C7-C8-C9-C10 43°; C8-C9-C11-C12 59°; C15-C16-N17-C18 77° | 4.66 |
| 5 | C1-O2-C3-O4 -2°; O2-C3-C5-C6 -83°; C7-C8-C9-C10 45°; C8-C9-C11-C12 -58°; C15-C16-N17-C18 -61°; C3 on C5 equatorial; C9 on C8 equatorial | 6.06 |